**Bonds broken and formed, computed (isolated molecules, 298.15 K, bond dissociation enthalpies in kcal/mol, ±0.5 kcal/mol)**

NC(=O)CN=CCS + hydrogen sulfide, S → SCS + C=NCC(N)=O
Broken: C-C in NC(=O)CN=CCS 85.4, S-H in hydrogen sulfide, S 90.9
Formed: C-S in SCS 67.4, C-H in C=NCC(N)=O 98.5
ΔH = 176.3 - 165.9 = 10.4 kcal/mol

FCC=CCl + chloromethane, CCl → CC=CCl + FCCl
Broken: C-C in FCC=CCl 102.4, C-Cl in chloromethane, CCl 83.6
Formed: C-C in CC=CCl 103.2, C-Cl in FCCl 84.9
ΔH = 186.0 - 188.1 = -2.1 kcal/mol

OCCCOC=CCl + hydrogen fluoride, F → OCCF + COC=CCl
Broken: C-C in OCCCOC=CCl 89.9, F-H in hydrogen fluoride, F 136.3
Formed: C-F in OCCF 113.8, C-H in COC=CCl 98.0
ΔH = 226.2 - 211.8 = 14.4 kcal/mol